**Geometry, calculated (gas phase, Å, at the energy minimum)**

32
C11H18OSSi
H -2.1958 2.5012 2.1336
C 3.6025 -0.8666 1.2098
H -0.5908 2.7251 1.4314
H -1.7418 3.1920 -1.3948
H -4.1738 0.4835 0.8637
H -0.2703 1.4483 -2.4556
H -2.8381 2.0085 -2.1129
H 4.2840 -1.3240 0.4938
H -3.6565 -0.5281 -0.4885
C 0.0407 -0.8519 0.0091
H 2.6083 -1.6836 -2.0386
C -3.3180 -0.0272 0.4191
H -3.3779 3.0137 -0.7699
H 0.9773 -3.3636 0.6869
C -1.3727 1.9911 1.6307
C 1.7445 -1.1497 -1.6621
S 2.5236 -2.1211 1.9027
H 4.1605 -0.4516 2.0451
O 1.4913 -1.3986 2.6848
H 1.6786 0.2175 -3.3124
H 2.9946 -0.0975 0.7380
H -0.9617 1.2497 2.3179
C -2.5250 2.4656 -1.1731
Si -1.9414 1.1797 0.0494
C 1.7373 -2.6629 0.3406
C 1.2238 -0.0787 -2.3772
C 0.1187 0.6122 -1.8884
H -0.3944 -1.1639 0.9508
C 1.1538 -1.5484 -0.4624
C -0.4910 0.2423 -0.6844
H -2.9887 -0.7941 1.1216
H 2.4986 -3.2189 -0.2086
SMILES: C[S@@](=O)Cc1cccc([Si](C)(C)C)c1

22
C9H10O2S
S 2.6073 -1.0128 0.5469
C 2.4710 -2.5046 -0.4513
H -0.6690 3.4621 0.2463
H 1.1487 0.9292 -0.8790
C -1.3683 -0.9820 1.3504
C -0.9309 0.7463 -0.2898
H -0.7026 2.1224 -1.9109
H 2.0459 -2.2277 -1.4138
H -2.8664 0.3146 0.5267
H -2.0666 -1.5112 1.9829
O 3.2732 -0.0030 -0.3070
C -1.4289 1.8954 -1.1280
C -0.0206 -1.3214 1.3692
C 0.8568 -0.6283 0.5439
H 3.4786 -2.8944 -0.5733
O -2.6337 3.7037 -0.1021
C -1.8181 0.0455 0.5279
H -2.3901 1.6718 -1.5869
C -1.5889 3.1245 -0.2639
H 1.8418 -3.2285 0.0628
C 0.4207 0.4057 -0.2714
H 0.3399 -2.1074 2.0204
SMILES: C[S@@](=O)c1cccc(CC=O)c1

29
C14H13ClS
H -0.5534 3.3503 -0.5034
H -0.2324 -4.6398 1.6044
C -1.3480 3.1839 -2.4798
C 0.9870 -0.2541 2.5058
C 0.8087 -0.3037 0.1121
H 1.4059 -0.6448 3.4242
C -0.8367 2.6705 -1.2951
H 1.1005 -0.7375 -0.8364
Cl -2.3133 2.9425 -4.9902
H -1.4772 4.2475 -2.6133
H -0.3858 -2.8936 1.8740
H 3.1421 -1.7615 0.5559
H -0.8828 -0.6254 -2.0537
H 2.7384 -2.1558 2.2255
C 0.0847 0.8060 2.5458
C -1.6810 2.3119 -3.5070
C -0.6508 1.2967 -1.1236
S 1.5773 -3.5006 0.6124
C 2.3173 -1.9691 1.2375
H -0.2059 1.2306 3.4965
C -1.5123 0.9415 -3.3635
C 0.3067 -3.7326 1.8648
H 0.7542 -3.8552 2.8496
C -0.4520 1.3102 1.3709
C -0.9979 0.4430 -2.1738
H -1.1706 2.1177 1.4076
H -1.7867 0.2784 -4.1701
C 1.3556 -0.8168 1.2875
C -0.0914 0.7600 0.1354
SMILES: CSCc1cccc(-c2ccc(Cl)cc2)c1

22
C9H10F2S
C -0.3333 -1.3307 1.2312
H 1.2495 0.2630 2.8402
H 2.1299 -0.3882 -0.9456
C -1.4232 -1.7908 0.5071
C -2.1567 1.1821 -1.7077
C -2.0154 -0.9829 -0.4596
C 0.1784 -0.0515 1.0075
H -2.9583 1.7942 -1.2944
C 2.9921 -0.0001 -0.4076
C -1.5050 0.2874 -0.6953
H 1.5127 1.5084 1.6203
F -2.6890 0.4503 -2.7210
H -1.8120 -2.7823 0.6892
H -2.8568 -1.3414 -1.0338
H 3.0570 1.0784 -0.5394
C 1.3732 0.4381 1.7719
H 3.8955 -0.4608 -0.7993
F -1.2448 2.0283 -2.2561
S 2.9062 -0.4260 1.3383
H -0.0218 1.7403 -0.1541
H 0.1372 -1.9672 1.9689
C -0.4156 0.7514 0.0394
SMILES: CSCc1cccc(C(F)F)c1

24
C10H12OS
O -1.0945 -2.9647 -0.2485
C -0.4727 -3.3535 0.9758
H -0.6208 1.4398 -2.1418
C 0.2923 -0.4600 0.0723
C -0.7640 -0.7973 0.9200
H 0.5002 0.7438 -3.3390
H 2.3169 0.2806 -1.3662
H -2.0989 -0.0940 2.4443
H -0.8501 -4.2692 1.4123
C -1.2716 0.1575 1.7931
H 0.6001 -3.2073 1.0085
H -1.1131 2.1741 2.5103
C 0.3377 1.7607 0.9895
C -0.7162 1.4344 1.8294
C 1.9785 1.1651 -0.8266
H 0.7563 2.7582 1.0007
H -2.3382 -2.2572 1.3100
C 0.8519 0.8120 0.1020
H 0.6631 -1.2010 -0.6253
H -0.1877 2.3572 -3.5961
H 2.8279 1.5653 -0.2726
C -1.3331 -2.1676 0.9129
S 1.5579 2.4636 -2.0181
C 0.1781 1.6595 -2.8468
SMILES: CSCc1cccc([C@@H]2CO2)c1

23
C8H10N2O2S
C -0.2578 -1.6391 -2.4411
N -1.6862 0.5231 2.0838
H 2.8750 0.3666 2.0715
C -0.4337 0.5255 1.4116
H -1.3045 0.8174 -0.5227
S 1.2209 -0.7404 -2.9363
O -3.3684 -0.7473 2.7385
C 2.0151 0.5992 0.1223
C 1.9626 0.4567 1.5001
C 0.7338 0.4038 2.1526
H 0.6848 0.2645 3.2244
H -1.6625 0.6607 3.0835
H -0.3123 -1.7487 -1.3603
C 0.8901 0.8425 -2.1166
O -2.5204 -1.0807 0.7627
H 2.9699 0.6064 -0.3861
C 0.8403 0.7245 -0.6231
H 1.7018 1.4973 -2.4308
H -0.0439 1.2510 -2.5025
H -1.1527 -1.1381 -2.8062
N -2.5754 -0.5270 1.8403
H -0.1918 -2.6234 -2.8978
C -0.3846 0.7056 0.0322
SMILES: CSCc1cccc(N[N+](=O)[O-])c1